Geometry and vibrations (calculated, gas phase, Å, at the energy minimum)

**C=Cc1cccc(-c2ccc(F)cc2)c1, C14H11F**

Frequencies (harmonic, cm-1): 39, 59, 69, 92, 166, 210, 238, 286, 317, 396, 423, 428, 436, 459, 520, 551, 565, 572, 643, 685, 699, 722, 738, 814, 823, 831, 853, 872, 914, 926, 927, 962, 979, 994, 1014, 1017, 1032, 1044, 1082, 1114, 1116, 1178, 1189, 1210, 1267, 1286, 1307, 1319, 1329, 1336, 1351, 1429, 1459, 1475, 1517, 1556, 1622, 1639, 1652, 1659, 1682, 3150, 3158, 3176, 3185, 3186, 3191, 3192, 3203, 3216, 3217, 3246
Zero-point energy: 129.0 kcal/mol
Entropy at 298.15 K (vibrations below 60 cm^-1 counted as 60): 462.9 J/(mol K)
Rotational constants (GHz): 1.409, 0.295, 0.252

26
C14H11F
C -0.7755 3.2140 2.3820
C 0.2166 2.3868 2.7235
C 0.7088 1.2469 1.9379
C 1.9172 0.6476 2.2981
C 2.4245 -0.4182 1.5649
C 1.7274 -0.9065 0.4691
C 0.5080 -0.3314 0.0949
C -0.2505 -0.8566 -1.0612
C 0.4094 -1.2775 -2.2185
C -0.2953 -1.7690 -3.3102
C -1.6740 -1.8345 -3.2308
F -2.3635 -2.3075 -4.2820
C -2.3660 -1.4310 -2.1040
C -1.6448 -0.9427 -1.0220
C 0.0146 0.7400 0.8362
H -1.3157 3.1128 1.4511
H -1.0618 4.0273 3.0315
H 0.7365 2.5595 3.6595
H 2.4609 1.0243 3.1546
H 3.3587 -0.8768 1.8567
H 2.1109 -1.7546 -0.0815
H 1.4863 -1.2002 -2.2763
H 0.2060 -2.0877 -4.2117
H -3.4425 -1.5102 -2.0784
H -2.1722 -0.6458 -0.1263
H -0.9239 1.1906 0.5429

**C=Cc1cccc(-c2ccccc2)c1, C14H12**

Frequencies (harmonic, cm-1): 43, 66, 84, 103, 195, 214, 278, 311, 373, 412, 427, 456, 503, 551, 572, 623, 628, 685, 710, 721, 725, 773, 819, 859, 865, 912, 925, 927, 939, 990, 994, 1005, 1012, 1017, 1019, 1037, 1057, 1083, 1101, 1115, 1173, 1188, 1202, 1210, 1288, 1309, 1325, 1334, 1348, 1358, 1452, 1461, 1488, 1515, 1539, 1619, 1631, 1649, 1655, 1682, 3150, 3158, 3176, 3177, 3180, 3186, 3187, 3191, 3197, 3203, 3208, 3245
Zero-point energy: 134.1 kcal/mol
Entropy at 298.15 K (vibrations below 60 cm^-1 counted as 60): 444.3 J/(mol K)
Rotational constants (GHz): 1.455, 0.403, 0.329

26
C14H12
C 2.6341 -0.2890 -3.0897
C 1.3345 -0.4871 -3.3293
C 0.2617 -0.5353 -2.3266
C -0.9900 -1.0308 -2.6971
C -2.0219 -1.1108 -1.7694
C -1.8204 -0.6903 -0.4625
C -0.5786 -0.1790 -0.0690
C -0.3600 0.2874 1.3178
C -0.9139 -0.4037 2.3987
C -0.7071 0.0316 3.7020
C 0.0583 1.1666 3.9476
C 0.6128 1.8636 2.8798
C 0.4048 1.4282 1.5767
C 0.4472 -0.1079 -1.0093
H 3.0221 -0.1516 -2.0901
H 3.3463 -0.2713 -3.9007
H 1.0146 -0.6452 -4.3533
H -1.1505 -1.3593 -3.7157
H -2.9878 -1.4926 -2.0692
H -2.6335 -0.7274 0.2493
H -1.4908 -1.3005 2.2173
H -1.1355 -0.5216 4.5260
H 0.2218 1.5039 4.9611
H 1.2016 2.7521 3.0598
H 0.8206 1.9887 0.7503
H 1.4094 0.2812 -0.7045

**C=Cc1cccc(-c2ccco2)c1, C12H10O**

Frequencies (harmonic, cm-1): 26, 32, 104, 111, 204, 235, 272, 347, 422, 441, 456, 517, 563, 604, 655, 680, 694, 725, 746, 812, 816, 835, 879, 900, 915, 919, 927, 940, 990, 1014, 1017, 1032, 1057, 1084, 1107, 1119, 1187, 1191, 1218, 1256, 1300, 1324, 1337, 1355, 1417, 1451, 1467, 1522, 1543, 1620, 1628, 1661, 1682, 3151, 3160, 3177, 3190, 3205, 3211, 3247, 3260, 3270, 3294
Zero-point energy: 115.1 kcal/mol
Entropy at 298.15 K (vibrations below 60 cm^-1 counted as 60): 430.1 J/(mol K)
Rotational constants (GHz): 1.607, 0.513, 0.389

23
C12H10O
C -2.8875 1.2541 -2.0653
C -2.4233 1.8964 -0.9894
C -1.3051 1.4783 -0.1333
C -0.9588 2.2759 0.9581
C 0.0907 1.9137 1.7972
C 0.8067 0.7530 1.5578
C 0.4762 -0.0609 0.4667
C 1.2287 -1.2822 0.2138
C 2.2747 -1.8843 0.8474
C 2.5677 -3.0729 0.1103
C 1.6817 -3.1052 -0.9139
O 0.8586 -2.0255 -0.8683
C -0.5752 0.3095 -0.3679
H -3.7221 1.6511 -2.6230
H -2.4581 0.3267 -2.4169
H -2.9038 2.8221 -0.6933
H -1.5160 3.1835 1.1498
H 0.3485 2.5400 2.6394
H 1.6202 0.4746 2.2129
H 2.7758 -1.5292 1.7300
H 3.3307 -3.8018 0.3157
H 1.5105 -3.7908 -1.7223
H -0.8206 -0.3261 -1.2057

**C=Cc1cccc(Br)c1, C8H7Br**

Frequencies (harmonic, cm-1): 18, 145, 155, 213, 303, 319, 419, 451, 494, 555, 654, 675, 721, 805, 841, 897, 920, 930, 992, 1013, 1016, 1057, 1097, 1118, 1186, 1228, 1292, 1333, 1340, 1451, 1467, 1509, 1612, 1640, 1682, 3155, 3162, 3182, 3200, 3210, 3218, 3248
Zero-point energy: 77.1 kcal/mol
Entropy at 298.15 K (vibrations below 60 cm^-1 counted as 60): 384.7 J/(mol K)
Rotational constants (GHz): 2.114, 0.646, 0.495

16
C8H7Br
C -0.1379 -2.6326 -1.1339
C 0.4247 -1.8947 -0.1728
C 0.2016 -0.4641 0.0751
C 0.8761 0.1533 1.1300
C 0.6943 1.5040 1.4030
C -0.1668 2.2683 0.6271
C -0.8362 1.6490 -0.4228
Br -2.0148 2.6721 -1.4902
C -0.6659 0.3059 -0.7080
H 0.0960 -3.6823 -1.2271
H -0.8383 -2.2212 -1.8468
H 1.1190 -2.3734 0.5082
H 1.5484 -0.4340 1.7407
H 1.2246 1.9657 2.2235
H -0.3190 3.3179 0.8273
H -1.2057 -0.1339 -1.5332